## Bonds broken and formed, computed (gas phase, 298.15 K, bond dissociation enthalpies in kcal/mol, from a machine-learned potential, ±0.4 kcal/mol)

CCCPBr + ClCl → Cl + CCC(Cl)PBr
Broken: H-C in CCCPBr 95.2, Cl-Cl in ClCl 57.8
Formed: H-Cl in Cl 103.0, C-Cl in CCC(Cl)PBr 79.3
ΔH = 153.0 - 182.3 = -29.3 kcal/mol